Conformers, computed (gas phase, atoms numbered as in the SMILES, hydrogens last, ±0.1 kcal/mol)

C[C@H]1C[C@H](CO)CO[C@H](C(=O)c2cncc3cnccc23)C1

conformer,shape,ΔE (kcal/mol)
1,C3-C4-C5-O6 -60°; C4-C5-O6-H32 -51°; O8-C9-C10-O11 -134°; C9-C10-C12-C13 28°; hydrogen bond O6-H···O8 2.04 Å,0.00
2,C3-C4-C5-O6 174°; C4-C5-O6-H32 -70°; O8-C9-C10-O11 -131°; C9-C10-C12-C13 24°,1.17
3,C3-C4-C5-O6 61°; C4-C5-O6-H32 -174°; O8-C9-C10-O11 -26°; C9-C10-C12-C13 -45°,2.00
4,C3-C4-C5-O6 63°; C4-C5-O6-H32 -174°; O8-C9-C10-O11 -174°; C9-C10-C12-C13 -123°,2.05
5,C3-C4-C5-O6 55°; C4-C5-O6-H32 64°; O8-C9-C10-O11 -148°; C9-C10-C12-C13 30°,3.30

C[C@H]1C[C@@H](CO)CO[C@H](C(=O)c2cncc3cnccc23)C1

conformer,shape,ΔE (kcal/mol)
1,C3-C4-C5-O6 61°; C4-C5-O6-H32 -179°; O8-C9-C10-O11 -133°; C9-C10-C12-C13 29°,0.00
2,C3-C4-C5-O6 -173°; C4-C5-O6-H32 66°; O8-C9-C10-O11 -153°; C9-C10-C12-C13 -138°,0.78
3,C3-C4-C5-O6 -173°; C4-C5-O6-H32 64°; O8-C9-C10-O11 -27°; C9-C10-C12-C13 -46°,1.05
4,C3-C4-C5-O6 -178°; C4-C5-O6-H32 68°; O8-C9-C10-O11 168°; C9-C10-C12-C13 51°,1.73

C[C@H]1C[C@@H](CO)CO[C@@H](C(=O)c2cncc3cnccc23)C1

conformer,shape,ΔE (kcal/mol)
1,C3-C4-C5-O6 -173°; C4-C5-O6-H32 66°; O8-C9-C10-O11 139°; C9-C10-C12-C13 -24°,0.00
2,C3-C4-C5-O6 180°; C4-C5-O6-H32 180°; O8-C9-C10-O11 129°; C9-C10-C12-C13 -28°,0.19
3,C3-C4-C5-O6 67°; C4-C5-O6-H32 -75°; O8-C9-C10-O11 17°; C9-C10-C12-C13 36°,1.12
4,C3-C4-C5-O6 -166°; C4-C5-O6-H32 -74°; O8-C9-C10-O11 19°; C9-C10-C12-C13 35°,1.29
5,C3-C4-C5-O6 -174°; C4-C5-O6-H32 68°; O8-C9-C10-O11 160°; C9-C10-C12-C13 134°,1.57

N#C/C=C/C=C/C=C/CCO

conformer,shape,ΔE (kcal/mol)
1,C3-C4-C5-C6 -180°; C5-C6-C7-C8 180°; C7-C8-C9-C10 -122°; C8-C9-C10-O11 -63°; C9-C10-O11-H22 177°,0.00
2,C3-C4-C5-C6 180°; C5-C6-C7-C8 -180°; C7-C8-C9-C10 117°; C8-C9-C10-O11 177°; C9-C10-O11-H22 178°,0.39
3,C3-C4-C5-C6 180°; C5-C6-C7-C8 179°; C7-C8-C9-C10 -116°; C8-C9-C10-O11 -174°; C9-C10-O11-H22 -67°,0.59
4,C3-C4-C5-C6 -180°; C5-C6-C7-C8 180°; C7-C8-C9-C10 13°; C8-C9-C10-O11 67°; C9-C10-O11-H22 -51°,0.68
5,C3-C4-C5-C6 -180°; C5-C6-C7-C8 -180°; C7-C8-C9-C10 0°; C8-C9-C10-O11 -180°; C9-C10-O11-H22 180°,0.98

N#C/C=C/C=C/C=C\CCO

conformer,shape,ΔE (kcal/mol)
1,C3-C4-C5-C6 180°; C5-C6-C7-C8 178°; C7-C8-C9-C10 94°; C8-C9-C10-O11 -69°; C9-C10-O11-H22 174°,0.00
2,C3-C4-C5-C6 180°; C5-C6-C7-C8 179°; C7-C8-C9-C10 -119°; C8-C9-C10-O11 -62°; C9-C10-O11-H22 177°,0.05
3,C3-C4-C5-C6 -180°; C5-C6-C7-C8 -180°; C7-C8-C9-C10 -107°; C8-C9-C10-O11 -176°; C9-C10-O11-H22 -179°,0.17
4,C3-C4-C5-C6 180°; C5-C6-C7-C8 -179°; C7-C8-C9-C10 87°; C8-C9-C10-O11 60°; C9-C10-O11-H22 -68°,0.35
5,C3-C4-C5-C6 -180°; C5-C6-C7-C8 -180°; C7-C8-C9-C10 -99°; C8-C9-C10-O11 -60°; C9-C10-O11-H22 72°,0.38

N#C/C=C/C=C\C=C\CCO

conformer,shape,ΔE (kcal/mol)
1,C3-C4-C5-C6 180°; C5-C6-C7-C8 -179°; C7-C8-C9-C10 -121°; C8-C9-C10-O11 -63°; C9-C10-O11-H22 177°,0.00
2,C3-C4-C5-C6 179°; C5-C6-C7-C8 179°; C7-C8-C9-C10 117°; C8-C9-C10-O11 -65°; C9-C10-O11-H22 179°,0.63
3,C3-C4-C5-C6 179°; C5-C6-C7-C8 179°; C7-C8-C9-C10 -7°; C8-C9-C10-O11 68°; C9-C10-O11-H22 173°,0.75
4,C3-C4-C5-C6 179°; C5-C6-C7-C8 -180°; C7-C8-C9-C10 -1°; C8-C9-C10-O11 177°; C9-C10-O11-H22 66°,1.37
5,C3-C4-C5-C6 172°; C5-C6-C7-C8 -47°; C7-C8-C9-C10 -123°; C8-C9-C10-O11 57°; C9-C10-O11-H22 -177°,2.30